Bond strengths (calculated, isolated molecules, 298.15 K, ±0.5 kcal/mol):

CCOC(=N)CC(C)C

bond	radicals formed	bond dissociation enthalpy (kcal/mol)
C-H	[CH2]COC(=N)CC(C)C + hydrogen atom ([H])	102.6
C-H	[CH2]C(C)CC(=N)OCC + hydrogen atom ([H])	101.9
C-O	CC[O] + CC(C)C[C]=N	98.3
N-H	CCOC(=[N])CC(C)C + hydrogen atom ([H])	97.7
C-H	C[CH]OC(=N)CC(C)C + hydrogen atom ([H])	97.7
C-H	CCOC(=N)C[C](C)C + hydrogen atom ([H])	97.1
C-C	CCO[C]=N + [CH2]C(C)C	94.6
C-H	CCOC(=N)[CH]C(C)C + hydrogen atom ([H])	93.7
C-C	methyl radical ([CH3]) + [CH2]OC(=N)CC(C)C	90.0
C-C	C[CH]CC(=N)OCC + methyl radical ([CH3])	89.3
C-C	[CH2]C(=N)OCC + isopropyl radical (C[CH]C)	82.4
C-O	ethyl radical ([CH2]C) + CC(C)CC(=N)[O]	80.6

CCOC(=N)CN

bond	radicals formed	bond dissociation enthalpy (kcal/mol)
C-H	[CH2]COC(=N)CN + hydrogen atom ([H])	100.2
N-H	CCOC(=N)C[NH] + hydrogen atom ([H])	97.7
N-H	CCOC(=[N])CN + hydrogen atom ([H])	96.5
C-O	CC[O] + N=[C]CN	96.3
C-H	C[CH]OC(=N)CN + hydrogen atom ([H])	95.4
C-C	methyl radical ([CH3]) + [CH2]OC(=N)CN	87.6
C-C	CCO[C]=N + [CH2]N	85.5
C-H	CCOC(=N)[CH]N + hydrogen atom ([H])	81.5
C-O	ethyl radical ([CH2]C) + N=C([O])CN	78.5
C-N	[CH2]C(=N)OCC + amino radical ([NH2])	78.3